**Bonds broken and formed, computed (isolated molecules, 298.15 K, bond dissociation enthalpies in kJ/mol, ±2 kJ/mol)**

COC(C)(OC)C(N)=O + CCl (chloromethane) -> COC(C)(OC)C(C)=O + NCl; broken C-N in COC(C)(OC)C(N)=O 425.0, C-Cl in CCl (chloromethane) 349.7; formed C-C in COC(C)(OC)C(C)=O 355.7, N-Cl in NCl 256.4; ΔH 774.7 - 612.1 = 162.6 kJ/mol